**Conformers of CC#CCOCOCc1ccco1, computed (isolated molecules, atoms numbered as in the SMILES, hydrogens last, ±0.4 kJ/mol)**

conformer	shape	energy above the lowest (kJ/mol)
1	C3-C4-O5-C6 -66°; C4-O5-C6-O7 -66°; O5-C6-O7-C8 -65°; C6-O7-C8-C9 -66°; O7-C8-C9-C10 108°	0.00
2	C3-C4-O5-C6 -65°; C4-O5-C6-O7 -65°; O5-C6-O7-C8 -63°; C6-O7-C8-C9 95°; O7-C8-C9-C10 -104°	2.55
3	C3-C4-O5-C6 -67°; C4-O5-C6-O7 -66°; O5-C6-O7-C8 -67°; C6-O7-C8-C9 -73°; O7-C8-C9-C10 -85°	3.54
4	C3-C4-O5-C6 178°; C4-O5-C6-O7 -67°; O5-C6-O7-C8 -63°; C6-O7-C8-C9 -65°; O7-C8-C9-C10 107°	3.78
5	C3-C4-O5-C6 68°; C4-O5-C6-O7 -172°; O5-C6-O7-C8 66°; C6-O7-C8-C9 60°; O7-C8-C9-C10 -111°	8.02